## Enthalpies of isomers (computed, gas phase, 298.15 K, ±0.9 kJ/mol)

### C12H10ClF3O2

isomer: ΔH relative to the lowest isomer listed (kJ/mol)
- O=C(/C=C(\O)c1ccc(C(F)(F)F)cc1)CCCl: 0.0
- O=C(/C=C(/O)c1ccc(C(F)(F)F)cc1)CCCl: 54.0

### C5H8ClNO

- C/C(=C/CCl)C(N)=O: 0.0
- C/C(=C\CCl)C(N)=O: 3.4

### C7H12O3Si

- CC(=O)CCOC(=O)/C=C\[SiH3]: 0.0
- CC(=O)CCOC(=O)/C=C/[SiH3]: 1.9

### C10H15OP

- C#CC/C=C\OCC(=C)P(C)C: 0.0
- C#CC/C=C/OCC(=C)P(C)C: 0.9